Bond lengths and angles of CO/C(CCc1ccccc1)=N/COC(F)(F)F, calculated (isolated molecules, atoms numbered as in the SMILES, hydrogens last)

bond,length (Å)
C1-O2,1.428
O2-C3,1.348
C3-C4,1.502
C4-C5,1.540
C5-C6,1.503
C6:C7,1.395
C7:C8,1.391
C8:C9,1.391
C9:C10,1.391
C10:C11,1.391
C3=N12,1.267
N12-C13,1.430
C13-O14,1.435
O14-C15,1.336
C15-F16,1.335
C15-F17,1.342
C15-F18,1.323
C11:C6,1.395

angle,value (degrees)
C1-O2-C3,115.5
O2-C3-C4,110.1
O2-C3-N12,120.1
C4-C3-N12,129.7
C3-C4-C5,111.3
C4-C5-C6,111.5
C5-C6-C7,120.6
C5-C6-C11,120.6
C7-C6-C11,118.7
C6-C7-C8,120.8
C7-C8-C9,120.0
C8-C9-C10,119.7
C9-C10-C11,120.1
C10-C11-C6,120.7